## Electron affinities of radicals, calculated (gas phase, 298.15 K, from a machine-learned potential, ±1.9 kJ/mol)

radical,anion,electron affinity (kJ/mol)
CSC(C)(C)[CH]C#N,CSC(C)(C)[CH-]C#N,183
[NH]c1nc([N+](=O)[O-])cs1,[NH-]c1nc([N+](=O)[O-])cs1,278
C=C[N]C(=O)NC,C=C[N-]C(=O)NC,212
C=CNC(=O)[N]C,C=CNC(=O)[N-]C,255
[C]#CC1CCCC(C)N1,[C-]#CC1CCCC(C)N1,294
C#CC1CCCC(C)[N]1,C#CC1CCCC(C)[N-]1,115
CC(C)C1CCC[N]1,CC(C)C1CCC[N-]1,79